Conformers (computed, isolated molecules, atoms numbered as in the SMILES, hydrogens last, ±0.4 kJ/mol):

O=C(COC(=O)n1nnc(Br)n1)[C@@H]1CCC[C@@H]2NCS[C@H]2C1:

conformer: shape, ΔE (kJ/mol)
1: O1-C2-C3-O4 -10°; C2-C3-O4-C5 -68°; C3-O4-C5-O6 -8°; O4-C5-N7-N8 178°; O1-C2-C13-C14 101°, 0.00
2: O1-C2-C3-O4 2°; C2-C3-O4-C5 71°; C3-O4-C5-O6 9°; O4-C5-N7-N8 -178°; O1-C2-C13-C14 -24°, 1.39
3: O1-C2-C3-O4 -6°; C2-C3-O4-C5 74°; C3-O4-C5-O6 9°; O4-C5-N7-N8 -179°; O1-C2-C13-C14 83°, 2.88
4: O1-C2-C3-O4 -8°; C2-C3-O4-C5 75°; C3-O4-C5-O6 10°; O4-C5-N7-N8 -178°; O1-C2-C13-C14 104°, 4.13
5: O1-C2-C3-O4 156°; C2-C3-O4-C5 177°; C3-O4-C5-O6 1°; O4-C5-N7-N8 6°; O1-C2-C13-C14 117°, 5.14

O=C(COC(=O)n1nnc(Br)n1)[C@@H]1CCC[C@H]2NCS[C@@H]2C1:

1: O1-C2-C3-O4 -4°; C2-C3-O4-C5 -70°; C3-O4-C5-O6 -9°; O4-C5-N7-N8 -4°; O1-C2-C13-C14 78°, 0.00
2: O1-C2-C3-O4 -6°; C2-C3-O4-C5 74°; C3-O4-C5-O6 11°; O4-C5-N7-N8 6°; O1-C2-C13-C14 78°, 2.18
3: O1-C2-C3-O4 -7°; C2-C3-O4-C5 74°; C3-O4-C5-O6 10°; O4-C5-N7-N8 3°; O1-C2-C13-C14 84°, 2.79
4: O1-C2-C3-O4 -162°; C2-C3-O4-C5 -171°; C3-O4-C5-O6 -2°; O4-C5-N7-N8 -5°; O1-C2-C13-C14 17°, 2.94
5: O1-C2-C3-O4 -6°; C2-C3-O4-C5 74°; C3-O4-C5-O6 9°; O4-C5-N7-N8 -176°; O1-C2-C13-C14 85°, 3.34

O=C(COC(F)(F)F)CC(=O)Nc1cscn1:

1: O1-C2-C3-O4 158°; C2-C3-O4-C5 164°; C3-O4-C5-F6 -62°; O1-C2-C9-C10 127°; C2-C9-C10-O11 -27°, 0.00
2: O1-C2-C3-O4 159°; C2-C3-O4-C5 168°; C3-O4-C5-F6 60°; O1-C2-C9-C10 126°; C2-C9-C10-O11 -26°, 0.04
3: O1-C2-C3-O4 161°; C2-C3-O4-C5 -93°; C3-O4-C5-F6 -66°; O1-C2-C9-C10 127°; C2-C9-C10-O11 -25°, 1.05
4: O1-C2-C3-O4 -178°; C2-C3-O4-C5 -176°; C3-O4-C5-F6 -59°; O1-C2-C9-C10 1°; C2-C9-C10-O11 179°; hydrogen bond N12-H···O1 1.92 Å, 1.86
5: O1-C2-C3-O4 4°; C2-C3-O4-C5 95°; C3-O4-C5-F6 -53°; O1-C2-C9-C10 -104°; C2-C9-C10-O11 -70°, 6.47

O=C(COC(F)(F)F)Nc1ccccn1:

1: O1-C2-C3-O4 180°; C2-C3-O4-C5 -180°; C3-O4-C5-F6 -60°; O1-C2-N9-C10 0°; C2-N9-C10-C11 0°, 0.00
2: O1-C2-C3-O4 -177°; C2-C3-O4-C5 106°; C3-O4-C5-F6 63°; O1-C2-N9-C10 2°; C2-N9-C10-C11 0°, 1.82
3: O1-C2-C3-O4 -15°; C2-C3-O4-C5 -91°; C3-O4-C5-F6 52°; O1-C2-N9-C10 -3°; C2-N9-C10-C11 3°, 17.09
4: O1-C2-C3-O4 1°; C2-C3-O4-C5 -180°; C3-O4-C5-F6 -60°; O1-C2-N9-C10 0°; C2-N9-C10-C11 0°, 18.25

O=C(COC(F)(F)F)Nc1cnccc1[N+](=O)[O-]:

1: O1-C2-C3-O4 -177°; C2-C3-O4-C5 -179°; C3-O4-C5-F6 61°; O1-C2-N9-C10 1°; C2-N9-C10-C11 -4°; hydrogen bond N9-H···O18 1.85 Å, 0.00
2: O1-C2-C3-O4 176°; C2-C3-O4-C5 171°; C3-O4-C5-F6 -62°; O1-C2-N9-C10 0°; C2-N9-C10-C11 -4°; hydrogen bond N9-H···O17 1.85 Å, 0.04
3: O1-C2-C3-O4 -174°; C2-C3-O4-C5 100°; C3-O4-C5-F6 64°; O1-C2-N9-C10 2°; C2-N9-C10-C11 7°; hydrogen bond N9-H···O18 1.86 Å, 0.77
4: O1-C2-C3-O4 14°; C2-C3-O4-C5 91°; C3-O4-C5-F6 -52°; O1-C2-N9-C10 2°; C2-N9-C10-C11 -3°; hydrogen bond N9-H···O17 1.83 Å, 15.11

O=C(COC(F)(F)F)Nc1ncc([N+](=O)[O-])s1:

1: O1-C2-C3-O4 180°; C2-C3-O4-C5 180°; C3-O4-C5-F6 60°; O1-C2-N9-C10 0°; C2-N9-C10-N11 180°, 0.00
2: O1-C2-C3-O4 174°; C2-C3-O4-C5 -103°; C3-O4-C5-F6 56°; O1-C2-N9-C10 -2°; C2-N9-C10-N11 -179°, 2.03